## Computed electron affinities of radicals (isolated molecules, 298.15 K, ±2 kJ/mol)

radical: anion, electron affinity (kJ/mol)
CCC[N]c1cccc([N+](=O)[O-])c1: CCC[N-]c1cccc([N+](=O)[O-])c1, 223